Conformers (calculated, isolated molecules, atoms numbered as in the SMILES, hydrogens last, machine-learned potential, ±0.4 kJ/mol)

C=C[C@@H]1C[C@@H](Cl)[C@](OC)(C(C)C)[C@H](S(=O)(=O)C2CCCCCC2)C1:

conformer: shape | relative energy (kJ/mol)
- 1: C1-C2-C3-C4 123°; C5-C7-O8-C9 -52°; C5-C7-C10-C11 29°; C7-C13-S14-O15 169°; C13-S14-C17-C18 61°; C2 on C3 equatorial; Cl6 on C5 axial; O8 on C7 equatorial; C10 on C7 axial; S14 on C13 equatorial | 0.00
- 2: C1-C2-C3-C4 124°; C5-C7-O8-C9 -54°; C5-C7-C10-C11 34°; C7-C13-S14-O15 173°; C13-S14-C17-C18 135°; C2 on C3 equatorial; Cl6 on C5 axial; O8 on C7 equatorial; C10 on C7 axial; S14 on C13 equatorial | 17.14
- 3: C1-C2-C3-C4 126°; C5-C7-O8-C9 -64°; C5-C7-C10-C11 32°; C7-C13-S14-O15 -27°; C13-S14-C17-C18 -167°; C2 on C3 equatorial; Cl6 on C5 axial; O8 on C7 equatorial; C10 on C7 axial; S14 on C13 equatorial | 19.32
- 4: C1-C2-C3-C4 -119°; C5-C7-O8-C9 -56°; C5-C7-C10-C11 36°; C7-C13-S14-O15 -97°; C13-S14-C17-C18 -67°; C2 on C3 equatorial; Cl6 on C5 axial; O8 on C7 equatorial; C10 on C7 axial; S14 on C13 equatorial | 22.95
- 5: C1-C2-C3-C4 -118°; C5-C7-O8-C9 -58°; C5-C7-C10-C11 157°; C7-C13-S14-O15 -93°; C13-S14-C17-C18 160°; C2 on C3 equatorial; Cl6 on C5 axial; O8 on C7 equatorial; C10 on C7 axial; S14 on C13 equatorial | 23.52

C=C[C@@H]1C[C@H](Cl)[C@@](OC)(C(C)C)[C@@H](S(=O)(=O)C2CCCCCC2)C1:

- 1: C1-C2-C3-C4 -104°; C5-C7-O8-C9 53°; C5-C7-C10-C11 -155°; C7-C13-S14-O15 -165°; C13-S14-C17-C18 171°; C2 on C3 axial; Cl6 on C5 axial; O8 on C7 equatorial; C10 on C7 axial; S14 on C13 equatorial | 0.00
- 2: C1-C2-C3-C4 -121°; C5-C7-O8-C9 178°; C5-C7-C10-C11 -66°; C7-C13-S14-O15 53°; C13-S14-C17-C18 60°; C2 on C3 equatorial; Cl6 on C5 equatorial; O8 on C7 axial; C10 on C7 equatorial; S14 on C13 axial | 6.94
- 3: C1-C2-C3-C4 2°; C5-C7-O8-C9 178°; C5-C7-C10-C11 -66°; C7-C13-S14-O15 54°; C13-S14-C17-C18 60°; C2 on C3 equatorial; Cl6 on C5 equatorial; O8 on C7 axial; C10 on C7 equatorial; S14 on C13 axial | 10.75
- 4: C1-C2-C3-C4 119°; C5-C7-O8-C9 -49°; C5-C7-C10-C11 68°; C7-C13-S14-O15 -169°; C13-S14-C17-C18 -71° | 11.48
- 5: C1-C2-C3-C4 122°; C5-C7-O8-C9 44°; C5-C7-C10-C11 30°; C7-C13-S14-O15 63°; C13-S14-C17-C18 148°; C2 on C3 equatorial; Cl6 on C5 equatorial; O8 on C7 axial; C10 on C7 equatorial; S14 on C13 axial | 13.79

O=C(Cc1ccncc1)[C@@H](O)CCO:

- 1: O1-C2-C3-C4 -26°; C2-C3-C4-C5 74°; O1-C2-C10-O11 -2°; C2-C10-O11-H22 -2°; C2-C10-C12-C13 -54°; hydrogen bond O11-H···O1 1.96 Å | 0.00
- 2: O1-C2-C3-C4 105°; C2-C3-C4-C5 110°; O1-C2-C10-O11 -7°; C2-C10-O11-H22 6°; C2-C10-C12-C13 -175°; hydrogen bond O11-H···O1 1.97 Å; hydrogen bond O14-H···O11 1.99 Å | 3.32
- 3: O1-C2-C3-C4 102°; C2-C3-C4-C5 108°; O1-C2-C10-O11 166°; C2-C10-O11-H22 164°; C2-C10-C12-C13 167°; hydrogen bond O11-H···O14 1.93 Å | 3.91
- 4: O1-C2-C3-C4 120°; C2-C3-C4-C5 116°; O1-C2-C10-O11 5°; C2-C10-O11-H22 -11°; C2-C10-C12-C13 -64°; hydrogen bond O11-H···O1 1.97 Å; hydrogen bond O14-H···O11 2.02 Å | 5.43
- 5: O1-C2-C3-C4 91°; C2-C3-C4-C5 -72°; O1-C2-C10-O11 -12°; C2-C10-O11-H22 9°; C2-C10-C12-C13 173°; hydrogen bond O11-H···O1 2.02 Å | 6.28

O=[N+]([O-])c1cccnc1S:

- 1: O1-N2-C4-C5 0°; N8-C9-S10-H14 0° | 0.00
- 2: O1-N2-C4-C5 -156°; N8-C9-S10-H14 174° | 10.02